# Bond dissociation enthalpies, calculated (isolated molecules, 298.15 K, some bonds left out, machine-learned potential, ±0.5 kcal/mol)

## Nc1ccc(CC(=S)CCO)cc1

bond: radicals formed, bond dissociation enthalpy (kcal/mol)
C-N: [NH2] + OCCC(=S)Cc1cc[c]cc1, 104.7
C-C: Nc1cc[c]cc1 + [CH2]C(=S)CCO, 86.7
C-C: [CH2]c1ccc(N)cc1 + OCC[C]=S, 71.3
C-C: Nc1ccc(C[C]=S)cc1 + [CH2]CO, 86.8
C-C: [CH2]C(=S)Cc1ccc(N)cc1 + [CH2]O, 70.6
C-O: [CH2]CC(=S)Cc1ccc(N)cc1 + [OH], 95.6
N-H: [NH]c1ccc(CC(=S)CCO)cc1 + [H], 91.2
C-H: Nc1[c]cc(CC(=S)CCO)cc1 + [H], 113.3
C-H: Nc1c[c]c(CC(=S)CCO)cc1 + [H], 112.4
C-H: Nc1ccc([CH]C(=S)CCO)cc1 + [H], 76.9
C-H: Nc1ccc(CC(=S)[CH]CO)cc1 + [H], 83.7
C-H: Nc1ccc(CC(=S)C[CH]O)cc1 + [H], 92.7
O-H: Nc1ccc(CC(=S)CC[O])cc1 + [H], 105.4

## O=C(O)C(=S)CCCl

C-O: O=[C]C(=S)CCCl + [OH], 89.1
C-C: O=[C]O + S=[C]CCCl, 82.2
C-C: O=C(O)[C]=S + [CH2]CCl, 83.6
C-C: [CH2]C(=S)C(=O)O + [CH2]Cl, 68.7
C-Cl: [CH2]CC(=S)C(=O)O + [Cl], 83.8
C-H: O=C(O)C(=S)[CH]CCl + [H], 80.4
C-H: O=C(O)C(=S)C[CH]Cl + [H], 96.7

## O=C(O)C(=S)Cc1ccc(Cl)cc1

C-O: O=[C]C(=S)Cc1ccc(Cl)cc1 + [OH], 90.1
C-C: O=[C]O + S=[C]Cc1ccc(Cl)cc1, 84.3
C-C: O=C(O)[C]=S + [CH2]c1ccc(Cl)cc1, 72.4
C-C: [CH2]C(=S)C(=O)O + Clc1cc[c]cc1, 84.3
C-Cl: O=C(O)C(=S)Cc1cc[c]cc1 + [Cl], 97.0
C-H: O=C(O)C(=S)[CH]c1ccc(Cl)cc1 + [H], 79.1
C-H: O=C(O)C(=S)Cc1[c]cc(Cl)cc1 + [H], 113.1
C-H: O=C(O)C(=S)Cc1c[c]c(Cl)cc1 + [H], 114.6

## O=C(O)CC(=S)CBr

C-O: O=[C]CC(=S)CBr + [OH], 108.5
C-C: O=[C]O + [CH2]C(=S)CBr, 73.3
C-C: [CH2]C(=O)O + S=[C]CBr, 81.4
C-C: O=C(O)C[C]=S + [CH2]Br, 85.3
C-Br: [CH2]C(=S)CC(=O)O + [Br], 52.1
O-H: [O]C(=O)CC(=S)CBr + [H], 111.3
C-H: O=C(O)[CH]C(=S)CBr + [H], 83.2
C-H: O=C(O)CC(=S)[CH]Br + [H], 80.7

## O=C(O)CC(=S)CC1CCC1

C-O: O=[C]CC(=S)CC1CCC1 + [OH], 108.2
C-C: O=[C]O + [CH2]C(=S)CC1CCC1, 72.6
C-C: [CH2]C(=O)O + S=[C]CC1CCC1, 78.7
C-C: O=C(O)C[C]=S + [CH2]C1CCC1, 85.6
C-C: [CH2]C(=S)CC(=O)O + [CH]1CCC1, 72.9
O-H: [O]C(=O)CC(=S)CC1CCC1 + [H], 110.3
C-H: O=C(O)[CH]C(=S)CC1CCC1 + [H], 81.3
C-H: O=C(O)CC(=S)[CH]C1CCC1 + [H], 80.1
C-H: O=C(O)CC(=S)C[C]1CCC1 + [H], 97.3
C-H: O=C(O)CC(=S)CC1[CH]CC1 + [H], 100.6
C-H: O=C(O)CC(=S)CC1C[CH]C1 + [H], 100.1

## O=CC(=S)Cc1ccc(Cl)cc1

C-C: [CH]=O + S=[C]Cc1ccc(Cl)cc1, 78.2
C-C: O=C[C]=S + [CH2]c1ccc(Cl)cc1, 69.8
C-C: [CH2]C(=S)C=O + Clc1cc[c]cc1, 84.8
C-Cl: O=CC(=S)Cc1cc[c]cc1 + [Cl], 97.0
C-H: O=[C]C(=S)Cc1ccc(Cl)cc1 + [H], 73.2
C-H: O=CC(=S)[CH]c1ccc(Cl)cc1 + [H], 79.3
C-H: O=CC(=S)Cc1[c]cc(Cl)cc1 + [H], 113.2
C-H: O=CC(=S)Cc1c[c]c(Cl)cc1 + [H], 114.5